Calculated conformers (isolated molecules, atoms numbered as in the SMILES, hydrogens last, from a machine-learned potential, ±0.4 kJ/mol)

**CC(C)c1cc(-c2ccc(Cl)cc2)no1**

conformer,shape,energy above the lowest (kJ/mol)
1,C1-C2-C4-C5 118°; C5-C6-C7-C8 0°,0.0
2,C1-C2-C4-C5 -62°; C5-C6-C7-C8 -180°,2.8

**CC(C)c1cc(-c2ccccc2)on1**

conformer,shape,energy above the lowest (kJ/mol)
1,C1-C2-C4-C5 61°; C5-C6-C7-C8 180°,0.0
2,C1-C2-C4-C5 -63°; C5-C6-C7-C8 -2°,1.7

**CC(C)c1cc(C2CC2)on1**

conformer,shape,energy above the lowest (kJ/mol)
1,C1-C2-C4-C5 61°; C5-C6-C7-C8 5°,0.0
2,C1-C2-C4-C5 -62°; C5-C6-C7-C8 34°,0.3
3,C1-C2-C4-C5 65°; C5-C6-C7-C8 6°,1.7
4,C1-C2-C4-C5 117°; C5-C6-C7-C8 -34°,4.7

**CC(C)c1cc(CC(=O)O)on1**

conformer,shape,energy above the lowest (kJ/mol)
1,C1-C2-C4-C5 -59°; C5-C6-C7-C8 4°; C6-C7-C8-O9 2°; C7-C8-O10-H23 -179°,0.0
2,C1-C2-C4-C5 63°; C5-C6-C7-C8 2°; C6-C7-C8-O9 1°; C7-C8-O10-H23 180°,1.7
3,C1-C2-C4-C5 -61°; C5-C6-C7-C8 66°; C6-C7-C8-O9 -18°; C7-C8-O10-H23 178°,4.2
4,C1-C2-C4-C5 56°; C5-C6-C7-C8 114°; C6-C7-C8-O9 140°; C7-C8-O10-H23 -179°,4.5
5,C1-C2-C4-C5 120°; C5-C6-C7-C8 67°; C6-C7-C8-O9 -16°; C7-C8-O10-H23 178°,8.6

**CC(C)c1cc(CCO)no1**

conformer,shape,energy above the lowest (kJ/mol)
1,C1-C2-C4-C5 6°; C5-C6-C7-C8 173°; C6-C7-C8-O9 64°; C7-C8-O9-H24 -65°; hydrogen bond O9-H···N10 2.14 Å,0.0
2,C1-C2-C4-C5 117°; C5-C6-C7-C8 172°; C6-C7-C8-O9 64°; C7-C8-O9-H24 -66°; hydrogen bond O9-H···N10 2.14 Å,1.3
3,C1-C2-C4-C5 120°; C5-C6-C7-C8 -63°; C6-C7-C8-O9 67°; C7-C8-O9-H24 -177°,8.5
4,C1-C2-C4-C5 -114°; C5-C6-C7-C8 80°; C6-C7-C8-O9 -62°; C7-C8-O9-H24 69°,9.1

**CC(C)c1cc(CCl)on1**

conformer,shape,energy above the lowest (kJ/mol)
1,C1-C2-C4-C5 62°; C5-C6-C7-Cl8 3°,0.0
2,C1-C2-C4-C5 175°; C5-C6-C7-Cl8 -1°,1.7